Isomers of C16H19N3OS (computed, gas phase, 298.15 K, ±0.9 kcal/mol)

{"isomer": "CC(=O)N[C@]1(CCCc2ccccn2)CCc2cnsc21", "relative_enthalpy_kcal_per_mol": 0.0}
{"isomer": "N#C[C@]1(S)Cc2ccc(C(=O)N[C@@H]3CCCNC3)cc2C1", "relative_enthalpy_kcal_per_mol": 2.0}
{"isomer": "Sc1nc(C[C@]23CCCC[C@H]2OCN3)cc2ncccc12", "relative_enthalpy_kcal_per_mol": 6.2}
{"isomer": "OCC[C@H]1C[C@@H](/C=N/c2cc3cnccc3cn2)CCS1", "relative_enthalpy_kcal_per_mol": 16.8}
{"isomer": "N[C@H]1CSC[C@H]2CC[C@H](Oc3cnnc4ccccc34)[C@@H]21", "relative_enthalpy_kcal_per_mol": 28.1}
{"isomer": "c1cnc2cnc(OCCS[C@H]3CN[C@H]4CC[C@H]43)cc2c1", "relative_enthalpy_kcal_per_mol": 35.8}